**Bonds broken and formed, calculated (gas phase, 298.15 K, bond dissociation enthalpies in kcal/mol, from a machine-learned potential, ±0.6 kcal/mol)**

CC(=O)NC1CCCC([N+](=O)[O-])N1 + [H][H] (hydrogen) -> CC(=O)NC1CCCCN1 + O=[NH+][O-]; broken C-N in CC(=O)NC1CCCC([N+](=O)[O-])N1 58.7, H-H in [H][H] (hydrogen) 104.1; formed C-H in CC(=O)NC1CCCCN1 93.4, N-H in O=[NH+][O-] 70.4; ΔH 162.8 - 163.8 = -1.0 kcal/mol

CC(=O)NC1CCCCN1 + C (methane) -> CC (ethane) + O=CNC1CCCCN1; broken C-C in CC(=O)NC1CCCCN1 88.8, C-H in C (methane) 104.7; formed C-C in CC (ethane) 90.0, C-H in O=CNC1CCCCN1 93.9; ΔH 193.5 - 183.9 = 9.6 kcal/mol

CC(=O)OC1CCCC(C#N)N1 + Br (hydrogen bromide) -> CBr (bromomethane) + N#CC1CCCC(OC=O)N1; broken C-C in CC(=O)OC1CCCC(C#N)N1 92.2, Br-H in Br (hydrogen bromide) 87.2; formed C-Br in CBr (bromomethane) 70.2, C-H in N#CC1CCCC(OC=O)N1 91.7; ΔH 179.4 - 161.9 = 17.5 kcal/mol